Geometry (computed, isolated molecules, Å, at the energy minimum)

CS(=O)(=O)Oc1ccc(C2CC2)o1, C8H10O4S

23
C8H10O4S
H 1.4027 -2.2557 -1.1594
C -0.5677 -3.2327 -0.9517
H -0.7298 -2.3390 1.0699
H 0.6804 -3.4820 0.8711
H 1.2721 1.0213 1.9336
H -1.8228 1.9549 -1.9251
H -1.8609 -0.7719 -2.3398
O 0.4288 4.3581 1.3478
H -0.1954 -4.1405 -1.3989
C 1.4151 2.0816 2.1160
O 0.4640 2.5803 -0.2681
C -0.1198 -0.7254 -1.0495
H -1.5978 -3.0007 -1.1740
H 1.3037 2.3154 3.1715
O 0.5651 0.2920 -0.4241
S 0.1528 2.9709 1.2789
C -1.1458 1.2123 -1.5462
O -1.1143 2.4344 1.6296
C 0.3876 -2.0813 -0.8297
C -0.0818 1.4346 -0.7497
C -1.1626 -0.2089 -1.7467
H 2.3755 2.4239 1.7441
C -0.0491 -2.8418 0.4003

Rotational constants (GHz): 1.717, 0.398, 0.359

CS(=O)(=O)Oc1ccc(S)o1, C5H6O4S2

17
C5H6O4S2
S -1.4763 -1.3355 1.0334
C 0.0266 0.6827 0.5775
O -0.3475 -0.2481 1.4865
H 0.0162 -2.1070 -0.5971
H 3.3874 1.1326 -1.8225
O -1.9762 -1.8385 2.2581
C 1.1890 1.3815 -1.1246
H 0.2363 -2.9221 0.9871
H 0.5183 3.4393 -1.0762
C -0.2833 1.9910 0.4548
C -0.4794 -2.5553 0.2584
S 2.2314 1.1880 -2.4987
O -2.3150 -0.7213 0.0665
H -0.9657 2.5428 1.0737
C 0.4857 2.4475 -0.6627
O 0.9073 0.2702 -0.3606
H -1.1547 -3.3478 -0.0535

Rotational constants (GHz): 2.050, 0.474, 0.424